Bonds broken and formed, computed (isolated molecules, 298.15 K, bond dissociation enthalpies in kJ/mol, ±3 kJ/mol)

CN(c1cnnc(C(=O)O)c1)c1nccc2c1CC2 + CCl (chloromethane) -> C (methane) + O=C(O)c1cc(N(CCl)c2nccc3c2CC3)cnn1
Broken: H-C in CN(c1cnnc(C(=O)O)c1)c1nccc2c1CC2 391, C-Cl in CCl (chloromethane) 350
Formed: H-C in C (methane) 438, C-Cl in O=C(O)c1cc(N(CCl)c2nccc3c2CC3)cnn1 318
ΔH = 741 - 756 = -15 kJ/mol